## Electron affinities of radicals (computed, isolated molecules, 298.15 K, from a machine-learned potential, ±0.6 kcal/mol)

radical: anion, electron affinity (kcal/mol)
C=CC[C]1CCC(c2ccncc2)C1=O: C=CC[C-]1CCC(c2ccncc2)C1=O, 49.3
C=CCC1CC[C](c2ccncc2)C1=O: C=CCC1CC[C-](c2ccncc2)C1=O, 57.6
CC#C[C]1CCC(C#CC)C1=O: CC#C[C-]1CCC(C#CC)C1=O, 44.4
CC#C[C]1CCC(C(N)=O)C1=O: CC#C[C-]1CCC(C(N)=O)C1=O, 53.8
CC#CC1CC[C](C(N)=O)C1=O: CC#CC1CC[C-](C(N)=O)C1=O, 62.8
CC#CC1CCC(C([NH])=O)C1=O: CC#CC1CCC(C([NH-])=O)C1=O, 73.1
CC#C[C]1CCC(CC(=O)O)C1=O: CC#C[C-]1CCC(CC(=O)O)C1=O, 62.6
CC#CC1CC[C](CC(=O)O)C1=O: CC#CC1CC[C-](CC(=O)O)C1=O, 63.6
CC#CC1CCC([CH]C(=O)O)C1=O: CC#CC1CCC([CH-]C(=O)O)C1=O, 48.6
CC#CC1CCC(CC([O])=O)C1=O: CC#CC1CCC(CC(=O)[O-])C1=O, 87.5
[CH2]C(=O)CC1CCC(Br)C1=O: [CH2-]C(=O)CC1CCC(Br)C1=O, 58.3
CC(=O)[CH]C1CCC(Br)C1=O: CC(=O)[CH-]C1CCC(Br)C1=O, 55.8
CC(=O)C[C]1CCC(Br)C1=O: CC(=O)C[C-]1CCC(Br)C1=O, 56.2
CC(=O)CC1CC[C](Br)C1=O: CC(=O)CC1CC[C-](Br)C1=O, 53.0
[CH2]C(=O)CC1CCC(CCl)C1=O: [CH2-]C(=O)CC1CCC(CCl)C1=O, 57.1
CC(=O)[CH]C1CCC(CCl)C1=O: CC(=O)[CH-]C1CCC(CCl)C1=O, 55.1
CC(=O)C[C]1CCC(CCl)C1=O: CC(=O)C[C-]1CCC(CCl)C1=O, 54.7
[CH2]C(=O)CC1CCC(Cc2ccccc2)C1=O: [CH2-]C(=O)CC1CCC(Cc2ccccc2)C1=O, 51.6
CC(=O)[CH]C1CCC(Cc2ccccc2)C1=O: CC(=O)[CH-]C1CCC(Cc2ccccc2)C1=O, 48.8
CC(=O)C[C]1CCC(Cc2ccccc2)C1=O: CC(=O)C[C-]1CCC(Cc2ccccc2)C1=O, 50.3
CC(=O)CC1CC[C](Cc2ccccc2)C1=O: CC(=O)CC1CC[C-](Cc2ccccc2)C1=O, 47.5
[CH2]C(=O)CC1CCC([Si](C)(C)C)C1=O: [CH2-]C(=O)CC1CCC([Si](C)(C)C)C1=O, 54.6
CC(=O)[CH]C1CCC([Si](C)(C)C)C1=O: CC(=O)[CH-]C1CCC([Si](C)(C)C)C1=O, 50.9
CC(=O)C[C]1CCC([Si](C)(C)C)C1=O: CC(=O)C[C-]1CCC([Si](C)(C)C)C1=O, 48.5
CC(=O)CC1CC[C]([Si](C)(C)C)C1=O: CC(=O)CC1CC[C-]([Si](C)(C)C)C1=O, 53.9
[CH2]C(=O)CC1CCC(c2ccc(Cl)cc2)C1=O: [CH2-]C(=O)CC1CCC(c2ccc(Cl)cc2)C1=O, 57.5
CC(=O)[CH]C1CCC(c2ccc(Cl)cc2)C1=O: CC(=O)[CH-]C1CCC(c2ccc(Cl)cc2)C1=O, 54.8
CC(=O)C[C]1CCC(c2ccc(Cl)cc2)C1=O: CC(=O)C[C-]1CCC(c2ccc(Cl)cc2)C1=O, 54.5
CC(=O)CC1CC[C](c2ccc(Cl)cc2)C1=O: CC(=O)CC1CC[C-](c2ccc(Cl)cc2)C1=O, 56.6
[CH2]C(=O)NC1CCC(N(C)C)C1=O: [CH2-]C(=O)NC1CCC(N(C)C)C1=O, 42.8
CC(=O)[N]C1CCC(N(C)C)C1=O: CC(=O)[N-]C1CCC(N(C)C)C1=O, 68.2
CC(=O)N[C]1CCC(N(C)C)C1=O: CC(=O)N[C-]1CCC(N(C)C)C1=O, 42.4
CC(=O)NC1CC[C](N(C)C)C1=O: CC(=O)NC1CC[C-](N(C)C)C1=O, 35.6
[CH2]C(=O)NC1CCC(c2ccccc2)C1=O: [CH2-]C(=O)NC1CCC(c2ccccc2)C1=O, 40.7
CC(=O)[N]C1CCC(c2ccccc2)C1=O: CC(=O)[N-]C1CCC(c2ccccc2)C1=O, 69.7
CC(=O)N[C]1CCC(c2ccccc2)C1=O: CC(=O)N[C-]1CCC(c2ccccc2)C1=O, 43.0
CC(=O)NC1CC[C](c2ccccc2)C1=O: CC(=O)NC1CC[C-](c2ccccc2)C1=O, 55.5
[CH2]C(=O)NC1CCC(c2ccncc2)C1=O: [CH2-]C(=O)NC1CCC(c2ccncc2)C1=O, 47.9
CC(=O)[N]C1CCC(c2ccncc2)C1=O: CC(=O)[N-]C1CCC(c2ccncc2)C1=O, 75.0
CC(=O)N[C]1CCC(c2ccncc2)C1=O: CC(=O)N[C-]1CCC(c2ccncc2)C1=O, 47.2
CC(=O)NC1CC[C](c2ccncc2)C1=O: CC(=O)NC1CC[C-](c2ccncc2)C1=O, 64.4